Computed effects of one substituent (gas phase, 298.15 K, from a machine-learned potential, ±0.6 kcal/mol)

**Bond dissociation enthalpy**

| substituent | molecule | product | bond dissociation enthalpy (kcal/mol) |
| --- | --- | --- | --- |
| cyclopropyl | Clc1ccc(C2CC2)o1 | Clc1c[c]c(C2CC2)o1 + [H] | 119.7 |
| isopropyl | CC(C)c1ccc(Cl)o1 | CC(C)c1[c]cc(Cl)o1 + [H] | 119.8 |
| amino | Nc1ccc(Cl)o1 | Nc1[c]cc(Cl)o1 + [H] | 120.6 |
| bromo | Clc1ccc(Br)o1 | Clc1c[c]c(Br)o1 + [H] | 121.1 |
| acetamido | CC(=O)Nc1ccc(Cl)o1 | CC(=O)Nc1[c]cc(Cl)o1 + [H] | 121.7 |

| substituent | molecule | product | bond dissociation enthalpy (kcal/mol) |
| --- | --- | --- | --- |
| aminomethyl | NCc1ccc2ccc(CN)nc2c1 | NCc1ccc2[c]cc(CN)nc2c1 + [H] | 112.1 |
| cyclopropyl | NCc1ccc2ccc(C3CC3)nc2c1 | NCc1ccc2[c]cc(C3CC3)nc2c1 + [H] | 112.2 |
| formyl | NCc1ccc2ccc(C=O)nc2c1 | NCc1ccc2[c]cc(C=O)nc2c1 + [H] | 112.5 |
| bromo | NCc1ccc2ccc(Br)nc2c1 | NCc1ccc2[c]cc(Br)nc2c1 + [H] | 112.7 |
| methylsulfonyl | CS(=O)(=O)c1ccc2ccc(CN)cc2n1 | CS(=O)(=O)c1c[c]c2ccc(CN)cc2n1 + [H] | 112.8 |

**Hydrogenation of the C#C bond to C=C with [H][H]**

| substituent | molecule | product | reaction enthalpy (kcal/mol) |
| --- | --- | --- | --- |
| acetyl | CC(=O)C#CCC(C)(C)C | CC(=O)C=CCC(C)(C)C | -41.7 |
| chloromethyl | CC(C)(C)CC#CCCl | CC(C)(C)CC=CCCl | -40.7 |
| benzyl | CC(C)(C)CC#CCc1ccccc1 | CC(C)(C)CC=CCc1ccccc1 | -38.3 |
| 4-chlorophenyl | CC(C)(C)CC#Cc1ccc(Cl)cc1 | CC(C)(C)CC=Cc1ccc(Cl)cc1 | -38.2 |
| allyl | C=CCC#CCC(C)(C)C | C=CCC=CCC(C)(C)C | -37.7 |